Enthalpies of isomers of C12H7ClN2 (computed, gas phase, 298.15 K, ±0.7 kcal/mol):

isomer,enthalpy above the lowest of these (kcal/mol)
N#Cc1ncccc1-c1ccc(Cl)cc1,16.2
N#Cc1ccc(-c2cccnc2Cl)cc1,13.7
N#Cc1ccc(-c2ncccc2Cl)cc1,14.7
N#Cc1cccnc1-c1ccc(Cl)cc1,13.9
Clc1cccc2ccc3nccnc3c12,6.3
Clc1ccc2cnc3cnccc3c2c1,0.0